## Bonds broken and formed, calculated (isolated molecules, 298.15 K, bond dissociation enthalpies in kcal/mol, from a machine-learned potential, ±0.5 kcal/mol)

COC(=O)CC(OC)(OC)C(=O)O + hydrogen, [H][H] -> COC(C)(OC)C(=O)O + methyl formate, COC=O
Broken: C-C in COC(=O)CC(OC)(OC)C(=O)O 94.3, H-H in hydrogen, [H][H] 104.1
Formed: C-H in COC(C)(OC)C(=O)O 103.6, C-H in methyl formate, COC=O 99.4
ΔH = 198.4 - 203.0 = -4.6 kcal/mol

COC(C)(CCO)OC + water, O -> OCO + COC(C)(C)OC
Broken: C-C in COC(C)(CCO)OC 88.9, O-H in water, O 118.6
Formed: C-O in OCO 98.7, C-H in COC(C)(C)OC 103.2
ΔH = 207.5 - 201.9 = 5.6 kcal/mol